Bonds broken and formed (computed, gas phase, 298.15 K, bond dissociation enthalpies in kJ/mol, ±3 kJ/mol)

COC(=O)COC(=O)c1cccc(S)c1 + CCl -> CCOC(=O)c1cccc(S)c1 + COC(=O)Cl: ΔH -8.7 kJ/mol
  broken: C-C in COC(=O)COC(=O)c1cccc(S)c1 378.9, C-Cl in CCl 349.7
  formed: C-C in CCOC(=O)c1cccc(S)c1 377.6, C-Cl in COC(=O)Cl 359.7

COC(=O)c1cccc(C(=O)OCC=O)c1 + S -> O=CCS + COC(=O)c1cccc(C(=O)O)c1: ΔH -24.6 kJ/mol
  broken: C-O in COC(=O)c1cccc(C(=O)OCC=O)c1 335.1, S-H in S 380.5
  formed: C-S in O=CCS 280.8, O-H in COC(=O)c1cccc(C(=O)O)c1 459.4

COC(=O)c1cccc(C(=O)OCCl)c1 + Cl -> CCl + O=C(O)c1cccc(C(=O)OCCl)c1: ΔH -4.1 kJ/mol
  broken: C-O in COC(=O)c1cccc(C(=O)OCCl)c1 370.5, Cl-H in Cl 431.1
  formed: C-Cl in CCl 349.7, O-H in O=C(O)c1cccc(C(=O)OCCl)c1 456.0

COC(=O)c1cccc(C(=O)OCN(C)C)c1 + C -> CC(=O)c1cccc(C(=O)OCN(C)C)c1 + CO: ΔH 65.2 kJ/mol
  broken: C-O in COC(=O)c1cccc(C(=O)OCN(C)C)c1 422.1, C-H in C 438.0
  formed: C-C in CC(=O)c1cccc(C(=O)OCN(C)C)c1 356.8, O-H in CO 438.1